## Calculated conformers (isolated molecules, atoms numbered as in the SMILES, hydrogens last, machine-learned potential, ±0.4 kJ/mol)

### NC(=O)c1ccccc1NC(=O)Sc1cnsn1

{"conformer": "1", "shape": "H19-N1-C2-O3 -162°; N1-C2-C4-C5 22°; C8-C9-N10-C11 -14°; C9-N10-C11-O12 1°; N10-C11-S13-C14 -180°; hydrogen bond N10-H···O3 1.79 Å", "relative_energy_kj_per_mol": 0.0}
{"conformer": "2", "shape": "H19-N1-C2-O3 162°; N1-C2-C4-C5 -20°; C8-C9-N10-C11 5°; C9-N10-C11-O12 0°; N10-C11-S13-C14 178°; hydrogen bond N10-H···O3 1.78 Å", "relative_energy_kj_per_mol": 0.0}
{"conformer": "3", "shape": "H19-N1-C2-O3 161°; N1-C2-C4-C5 -20°; C8-C9-N10-C11 10°; C9-N10-C11-O12 -1°; N10-C11-S13-C14 177°; hydrogen bond N10-H···O3 1.78 Å", "relative_energy_kj_per_mol": 0.0}

### NC(=O)c1ccccc1NS(=O)(=O)[C@@H]1NC[C@H](C(=O)F)N1

{"conformer": "1", "shape": "H22-N1-C2-O3 4°; N1-C2-C4-C5 -28°; C8-C9-N10-S11 -51°; C9-N10-S11-O12 -172°; N10-S11-C14-N15 -63°; hydrogen bond N10-H···O3 1.94 Å; hydrogen bond N15-H···O3 2.11 Å", "relative_energy_kj_per_mol": 0.0}
{"conformer": "2", "shape": "H22-N1-C2-O3 -162°; N1-C2-C4-C5 24°; C8-C9-N10-S11 -59°; C9-N10-S11-O12 49°; N10-S11-C14-N15 -172°; hydrogen bond N10-H···O3 1.85 Å", "relative_energy_kj_per_mol": 1.7}
{"conformer": "3", "shape": "H22-N1-C2-O3 -7°; N1-C2-C4-C5 21°; C8-C9-N10-S11 56°; C9-N10-S11-O12 -177°; N10-S11-C14-N15 -61°; hydrogen bond N10-H···O3 1.88 Å", "relative_energy_kj_per_mol": 7.4}
{"conformer": "4", "shape": "H22-N1-C2-O3 -7°; N1-C2-C4-C5 22°; C8-C9-N10-S11 51°; C9-N10-S11-O12 179°; N10-S11-C14-N15 -71°; hydrogen bond N10-H···O3 1.85 Å", "relative_energy_kj_per_mol": 9.8}

### NC(=O)c1ccccc1OC(=O)[C@@H]1C[C@@H]2OCSC[C@H]2N1

{"conformer": "1", "shape": "H22-N1-C2-O3 -11°; N1-C2-C4-C5 44°; C8-C9-O10-C11 -124°; C9-O10-C11-O12 6°; O10-C11-C13-C14 -168°; C14 on C15 equatorial; N21 on C20 equatorial; hydrogen bond N21-H···O3 2.18 Å", "relative_energy_kj_per_mol": 0.0}
{"conformer": "2", "shape": "H22-N1-C2-O3 -177°; N1-C2-C4-C5 178°; C8-C9-O10-C11 62°; C9-O10-C11-O12 -4°; O10-C11-C13-C14 81°; C14 on C15 equatorial; N21 on C20 equatorial; hydrogen bond N1-H···N21 2.22 Å", "relative_energy_kj_per_mol": 7.4}
{"conformer": "3", "shape": "H22-N1-C2-O3 -166°; N1-C2-C4-C5 42°; C8-C9-O10-C11 75°; C9-O10-C11-O12 -9°; O10-C11-C13-C14 57°; C14 on C15 equatorial; N21 on C20 equatorial; hydrogen bond N21-H···O3 2.09 Å", "relative_energy_kj_per_mol": 8.7}
{"conformer": "4", "shape": "H22-N1-C2-O3 162°; N1-C2-C4-C5 -29°; C8-C9-O10-C11 -100°; C9-O10-C11-O12 14°; O10-C11-C13-C14 154°; C14 on C15 equatorial; N21 on C20 equatorial", "relative_energy_kj_per_mol": 14.5}

### NC(=O)c1ccccc1OC(F)(F)F

{"conformer": "1", "shape": "H15-N1-C2-O3 -2°; N1-C2-C4-C5 161°; C8-C9-O10-C11 79°; C9-O10-C11-F12 52°", "relative_energy_kj_per_mol": 0.0}
{"conformer": "2", "shape": "H15-N1-C2-O3 171°; N1-C2-C4-C5 140°; C8-C9-O10-C11 -70°; C9-O10-C11-F12 66°", "relative_energy_kj_per_mol": 8.3}
{"conformer": "3", "shape": "H15-N1-C2-O3 161°; N1-C2-C4-C5 -47°; C8-C9-O10-C11 90°; C9-O10-C11-F12 57°", "relative_energy_kj_per_mol": 13.0}

### NC(=O)c1ccccc1OC=O

{"conformer": "1", "shape": "H13-N1-C2-O3 -7°; N1-C2-C4-C5 -131°; C8-C9-O10-C11 94°; C9-O10-C11-O12 5°; hydrogen bond N1-H···O12 2.19 Å", "relative_energy_kj_per_mol": 0.0}
{"conformer": "2", "shape": "H13-N1-C2-O3 2°; N1-C2-C4-C5 172°; C8-C9-O10-C11 60°; C9-O10-C11-O12 -178°", "relative_energy_kj_per_mol": 1.7}

### NC(=O)c1cccnc1C(=O)Nc1cccc(C=O)c1

{"conformer": "1", "shape": "H21-N1-C2-O3 -8°; N1-C2-C4-C5 151°; N8-C9-C10-O11 -166°; C9-C10-N12-C13 -178°; C10-N12-C13-C14 -11°; hydrogen bond N1-H···O11 1.73 Å; hydrogen bond N12-H···N8 1.98 Å", "relative_energy_kj_per_mol": 0.0}
{"conformer": "2", "shape": "H21-N1-C2-O3 -163°; N1-C2-C4-C5 150°; N8-C9-C10-O11 -164°; C9-C10-N12-C13 -177°; C10-N12-C13-C14 168°; hydrogen bond N1-H···O11 1.74 Å; hydrogen bond N12-H···N8 1.99 Å", "relative_energy_kj_per_mol": 1.1}
{"conformer": "3", "shape": "H21-N1-C2-O3 -8°; N1-C2-C4-C5 152°; N8-C9-C10-O11 -166°; C9-C10-N12-C13 -178°; C10-N12-C13-C14 -13°; hydrogen bond N1-H···O11 1.73 Å; hydrogen bond N12-H···N8 1.98 Å", "relative_energy_kj_per_mol": 2.4}
{"conformer": "4", "shape": "H21-N1-C2-O3 -166°; N1-C2-C4-C5 152°; N8-C9-C10-O11 -160°; C9-C10-N12-C13 -178°; C10-N12-C13-C14 173°; hydrogen bond N1-H···O11 1.73 Å; hydrogen bond N12-H···N8 2.01 Å", "relative_energy_kj_per_mol": 3.3}